**Bond strengths (computed, isolated molecules, 298.15 K, some bonds left out, ±2 kJ/mol)**

CC(=O)OC(Br)COc1ccccc1

{"bond": "C-H", "radicals_formed": "CC(=O)OC(Br)COc1cc[c]cc1 + [H]", "bond_dissociation_enthalpy_kj_per_mol": 476.0}
{"bond": "C-H", "radicals_formed": "CC(=O)OC(Br)COc1[c]cccc1 + [H]", "bond_dissociation_enthalpy_kj_per_mol": 471.6}
{"bond": "C-H", "radicals_formed": "CC(=O)OC(Br)COc1c[c]ccc1 + [H]", "bond_dissociation_enthalpy_kj_per_mol": 471.2}
{"bond": "C-O", "radicals_formed": "CC(=O)OC(Br)C[O] + [c]1ccccc1", "bond_dissociation_enthalpy_kj_per_mol": 424.9}
{"bond": "C-H", "radicals_formed": "CC(=O)O[C](Br)COc1ccccc1 + [H]", "bond_dissociation_enthalpy_kj_per_mol": 420.2}
{"bond": "C-H", "radicals_formed": "[CH2]C(=O)OC(Br)COc1ccccc1 + [H]", "bond_dissociation_enthalpy_kj_per_mol": 412.6}
{"bond": "C-C", "radicals_formed": "[CH3] + O=[C]OC(Br)COc1ccccc1", "bond_dissociation_enthalpy_kj_per_mol": 403.9}
{"bond": "C-O", "radicals_formed": "C[C]=O + [O]C(Br)COc1ccccc1", "bond_dissociation_enthalpy_kj_per_mol": 401.3}
{"bond": "C-H", "radicals_formed": "CC(=O)OC(Br)[CH]Oc1ccccc1 + [H]", "bond_dissociation_enthalpy_kj_per_mol": 396.0}
{"bond": "C-C", "radicals_formed": "CC(=O)O[CH]Br + [CH2]Oc1ccccc1", "bond_dissociation_enthalpy_kj_per_mol": 371.2}
{"bond": "C-O", "radicals_formed": "CC([O])=O + Br[CH]COc1ccccc1", "bond_dissociation_enthalpy_kj_per_mol": 370.1}
{"bond": "C-Br", "radicals_formed": "CC(=O)O[CH]COc1ccccc1 + [Br]", "bond_dissociation_enthalpy_kj_per_mol": 288.5}
{"bond": "C-O", "radicals_formed": "[CH2]C(Br)OC(C)=O + [O]c1ccccc1", "bond_dissociation_enthalpy_kj_per_mol": 269.9}

CC(=O)OC(C#N)CC(F)F

{"bond": "C-F", "radicals_formed": "CC(=O)OC(C#N)C[CH]F + [F]", "bond_dissociation_enthalpy_kj_per_mol": 504.4}
{"bond": "C-C", "radicals_formed": "CC(=O)O[CH]CC(F)F + [C]#N", "bond_dissociation_enthalpy_kj_per_mol": 472.9}
{"bond": "C-H", "radicals_formed": "CC(=O)OC(C#N)[CH]C(F)F + [H]", "bond_dissociation_enthalpy_kj_per_mol": 436.0}
{"bond": "C-H", "radicals_formed": "CC(=O)OC(C#N)C[C](F)F + [H]", "bond_dissociation_enthalpy_kj_per_mol": 427.2}
{"bond": "C-O", "radicals_formed": "C[C]=O + N#CC([O])CC(F)F", "bond_dissociation_enthalpy_kj_per_mol": 422.9}
{"bond": "C-H", "radicals_formed": "[CH2]C(=O)OC(C#N)CC(F)F + [H]", "bond_dissociation_enthalpy_kj_per_mol": 413.0}
{"bond": "C-C", "radicals_formed": "[CH3] + N#CC(CC(F)F)O[C]=O", "bond_dissociation_enthalpy_kj_per_mol": 404.2}
{"bond": "C-C", "radicals_formed": "[CH2]C(C#N)OC(C)=O + F[CH]F", "bond_dissociation_enthalpy_kj_per_mol": 401.0}
{"bond": "C-H", "radicals_formed": "CC(=O)O[C](C#N)CC(F)F + [H]", "bond_dissociation_enthalpy_kj_per_mol": 387.1}
{"bond": "C-C", "radicals_formed": "CC(=O)O[CH]C#N + [CH2]C(F)F", "bond_dissociation_enthalpy_kj_per_mol": 344.1}
{"bond": "C-O", "radicals_formed": "CC([O])=O + N#C[CH]CC(F)F", "bond_dissociation_enthalpy_kj_per_mol": 323.2}

CC(=O)OC(C#N)CCCl

{"bond": "C-C", "radicals_formed": "CC(=O)O[CH]CCCl + [C]#N", "bond_dissociation_enthalpy_kj_per_mol": 478.3}
{"bond": "C-H", "radicals_formed": "CC(=O)OC(C#N)[CH]CCl + [H]", "bond_dissociation_enthalpy_kj_per_mol": 422.0}
{"bond": "C-O", "radicals_formed": "C[C]=O + N#CC([O])CCCl", "bond_dissociation_enthalpy_kj_per_mol": 420.3}
{"bond": "C-H", "radicals_formed": "[CH2]C(=O)OC(C#N)CCCl + [H]", "bond_dissociation_enthalpy_kj_per_mol": 413.0}
{"bond": "C-H", "radicals_formed": "CC(=O)OC(C#N)C[CH]Cl + [H]", "bond_dissociation_enthalpy_kj_per_mol": 410.3}
{"bond": "C-C", "radicals_formed": "[CH3] + N#CC(CCCl)O[C]=O", "bond_dissociation_enthalpy_kj_per_mol": 402.2}
{"bond": "C-H", "radicals_formed": "CC(=O)O[C](C#N)CCCl + [H]", "bond_dissociation_enthalpy_kj_per_mol": 389.8}
{"bond": "C-C", "radicals_formed": "[CH2]C(C#N)OC(C)=O + [CH2]Cl", "bond_dissociation_enthalpy_kj_per_mol": 378.5}
{"bond": "C-Cl", "radicals_formed": "[CH2]CC(C#N)OC(C)=O + [Cl]", "bond_dissociation_enthalpy_kj_per_mol": 355.9}
{"bond": "C-C", "radicals_formed": "CC(=O)O[CH]C#N + [CH2]CCl", "bond_dissociation_enthalpy_kj_per_mol": 340.5}
{"bond": "C-O", "radicals_formed": "CC([O])=O + N#C[CH]CCCl", "bond_dissociation_enthalpy_kj_per_mol": 326.4}

CC(=O)OC(C)B(O)O

{"bond": "O-H", "radicals_formed": "CC(=O)OC(C)B([O])O + [H]", "bond_dissociation_enthalpy_kj_per_mol": 485.8}
{"bond": "C-H", "radicals_formed": "[CH2]C(OC(C)=O)B(O)O + [H]", "bond_dissociation_enthalpy_kj_per_mol": 429.5}
{"bond": "C-B", "radicals_formed": "C[CH]OC(C)=O + O[B]O", "bond_dissociation_enthalpy_kj_per_mol": 421.1}
{"bond": "C-H", "radicals_formed": "[CH2]C(=O)OC(C)B(O)O + [H]", "bond_dissociation_enthalpy_kj_per_mol": 414.9}
{"bond": "C-O", "radicals_formed": "C[C]=O + CC([O])B(O)O", "bond_dissociation_enthalpy_kj_per_mol": 405.4}
{"bond": "C-C", "radicals_formed": "[CH3] + CC(O[C]=O)B(O)O", "bond_dissociation_enthalpy_kj_per_mol": 394.2}
{"bond": "C-H", "radicals_formed": "C[C](OC(C)=O)B(O)O + [H]", "bond_dissociation_enthalpy_kj_per_mol": 379.0}
{"bond": "C-O", "radicals_formed": "CC([O])=O + C[CH]B(O)O", "bond_dissociation_enthalpy_kj_per_mol": 349.8}
{"bond": "C-C", "radicals_formed": "CC(=O)O[CH]B(O)O + [CH3]", "bond_dissociation_enthalpy_kj_per_mol": 344.4}

CC(=O)OC(C)Br

{"bond": "C-H", "radicals_formed": "[CH2]C(Br)OC(C)=O + [H]", "bond_dissociation_enthalpy_kj_per_mol": 422.3}
{"bond": "C-H", "radicals_formed": "C[C](Br)OC(C)=O + [H]", "bond_dissociation_enthalpy_kj_per_mol": 417.6}
{"bond": "C-H", "radicals_formed": "[CH2]C(=O)OC(C)Br + [H]", "bond_dissociation_enthalpy_kj_per_mol": 412.2}
{"bond": "C-O", "radicals_formed": "C[C]=O + CC([O])Br", "bond_dissociation_enthalpy_kj_per_mol": 407.4}
{"bond": "C-C", "radicals_formed": "[CH3] + CC(Br)O[C]=O", "bond_dissociation_enthalpy_kj_per_mol": 398.5}
{"bond": "C-C", "radicals_formed": "CC(=O)O[CH]Br + [CH3]", "bond_dissociation_enthalpy_kj_per_mol": 387.4}
{"bond": "C-O", "radicals_formed": "CC([O])=O + C[CH]Br", "bond_dissociation_enthalpy_kj_per_mol": 367.6}
{"bond": "C-Br", "radicals_formed": "C[CH]OC(C)=O + [Br]", "bond_dissociation_enthalpy_kj_per_mol": 288.0}

CC(=O)OC(C)C(C)C

{"bond": "C-H", "radicals_formed": "[CH2]C(OC(C)=O)C(C)C + [H]", "bond_dissociation_enthalpy_kj_per_mol": 428.8}
{"bond": "C-H", "radicals_formed": "[CH2]C(C)C(C)OC(C)=O + [H]", "bond_dissociation_enthalpy_kj_per_mol": 426.3}
{"bond": "C-O", "radicals_formed": "C[C]=O + CC(C)C(C)[O]", "bond_dissociation_enthalpy_kj_per_mol": 422.1}
{"bond": "C-H", "radicals_formed": "C[C](OC(C)=O)C(C)C + [H]", "bond_dissociation_enthalpy_kj_per_mol": 415.8}
{"bond": "C-H", "radicals_formed": "[CH2]C(=O)OC(C)C(C)C + [H]", "bond_dissociation_enthalpy_kj_per_mol": 412.1}
{"bond": "C-H", "radicals_formed": "C[C](C)C(C)OC(C)=O + [H]", "bond_dissociation_enthalpy_kj_per_mol": 408.5}
{"bond": "C-C", "radicals_formed": "[CH3] + CC(C)C(C)O[C]=O", "bond_dissociation_enthalpy_kj_per_mol": 391.1}
{"bond": "C-O", "radicals_formed": "CC([O])=O + C[CH]C(C)C", "bond_dissociation_enthalpy_kj_per_mol": 378.1}
{"bond": "C-C", "radicals_formed": "CC(=O)O[CH]C(C)C + [CH3]", "bond_dissociation_enthalpy_kj_per_mol": 374.3}
{"bond": "C-C", "radicals_formed": "C[CH]C(C)OC(C)=O + [CH3]", "bond_dissociation_enthalpy_kj_per_mol": 371.2}
{"bond": "C-C", "radicals_formed": "C[CH]OC(C)=O + C[CH]C", "bond_dissociation_enthalpy_kj_per_mol": 364.2}

CC(=O)OC(C)C(F)F

{"bond": "C-F", "radicals_formed": "CC(=O)OC(C)[CH]F + [F]", "bond_dissociation_enthalpy_kj_per_mol": 502.8}
{"bond": "C-H", "radicals_formed": "[CH2]C(OC(C)=O)C(F)F + [H]", "bond_dissociation_enthalpy_kj_per_mol": 435.0}
{"bond": "C-H", "radicals_formed": "CC(=O)OC(C)[C](F)F + [H]", "bond_dissociation_enthalpy_kj_per_mol": 427.9}
{"bond": "C-O", "radicals_formed": "C[C]=O + CC([O])C(F)F", "bond_dissociation_enthalpy_kj_per_mol": 422.2}
{"bond": "C-H", "radicals_formed": "C[C](OC(C)=O)C(F)F + [H]", "bond_dissociation_enthalpy_kj_per_mol": 420.4}
{"bond": "C-H", "radicals_formed": "[CH2]C(=O)OC(C)C(F)F + [H]", "bond_dissociation_enthalpy_kj_per_mol": 412.5}
{"bond": "C-C", "radicals_formed": "[CH3] + CC(O[C]=O)C(F)F", "bond_dissociation_enthalpy_kj_per_mol": 398.4}
{"bond": "C-C", "radicals_formed": "C[CH]OC(C)=O + F[CH]F", "bond_dissociation_enthalpy_kj_per_mol": 386.9}
{"bond": "C-C", "radicals_formed": "CC(=O)O[CH]C(F)F + [CH3]", "bond_dissociation_enthalpy_kj_per_mol": 383.6}
{"bond": "C-O", "radicals_formed": "CC([O])=O + C[CH]C(F)F", "bond_dissociation_enthalpy_kj_per_mol": 372.1}

CC(=O)OC(C)C(N)=O

{"bond": "N-H", "radicals_formed": "CC(=O)OC(C)C([NH])=O + [H]", "bond_dissociation_enthalpy_kj_per_mol": 473.2}
{"bond": "C-H", "radicals_formed": "[CH2]C(OC(C)=O)C(N)=O + [H]", "bond_dissociation_enthalpy_kj_per_mol": 432.4}
{"bond": "C-N", "radicals_formed": "CC(=O)OC(C)[C]=O + [NH2]", "bond_dissociation_enthalpy_kj_per_mol": 419.4}
{"bond": "C-H", "radicals_formed": "[CH2]C(=O)OC(C)C(N)=O + [H]", "bond_dissociation_enthalpy_kj_per_mol": 412.3}
{"bond": "C-O", "radicals_formed": "C[C]=O + CC([O])C(N)=O", "bond_dissociation_enthalpy_kj_per_mol": 411.9}
{"bond": "C-C", "radicals_formed": "[CH3] + CC(O[C]=O)C(N)=O", "bond_dissociation_enthalpy_kj_per_mol": 394.7}
{"bond": "C-H", "radicals_formed": "C[C](OC(C)=O)C(N)=O + [H]", "bond_dissociation_enthalpy_kj_per_mol": 390.3}
{"bond": "C-C", "radicals_formed": "C[CH]OC(C)=O + N[C]=O", "bond_dissociation_enthalpy_kj_per_mol": 357.1}
{"bond": "C-C", "radicals_formed": "CC(=O)O[CH]C(N)=O + [CH3]", "bond_dissociation_enthalpy_kj_per_mol": 354.7}
{"bond": "C-O", "radicals_formed": "CC([O])=O + C[CH]C(N)=O", "bond_dissociation_enthalpy_kj_per_mol": 349.1}